# Bond dissociation enthalpies of NC(C(=O)OCS)C(F)(F)F (computed, gas phase, 298.15 K, machine-learned potential, ±0.02 eV)

bond: radicals formed | bond dissociation enthalpy (eV)
- C-F: NC([C](F)F)C(=O)OCS + fluorine atom ([F]) | 5.493
- N-H: [NH]C(C(=O)OCS)C(F)(F)F + hydrogen atom ([H]) | 4.538
- C-O: NC([C]=O)C(F)(F)F + [O]CS | 4.325
- C-H: NC(C(=O)O[CH]S)C(F)(F)F + hydrogen atom ([H]) | 4.220
- S-H: NC(C(=O)OC[S])C(F)(F)F + hydrogen atom ([H]) | 3.813
- C-N: amino radical ([NH2]) + O=C([CH]C(F)(F)F)OCS | 3.711
- C-O: NC(C([O])=O)C(F)(F)F + [CH2]S | 3.687
- C-H: N[C](C(=O)OCS)C(F)(F)F + hydrogen atom ([H]) | 3.628
- C-C: N[CH]C(F)(F)F + O=[C]OCS | 3.583
- C-C: N[CH]C(=O)OCS + F[C](F)F | 3.312
- C-S: [CH2]OC(=O)C(N)C(F)(F)F + sulfanyl radical ([SH]) | 3.241